# Computed bond dissociation enthalpies (isolated molecules, 298.15 K, from a machine-learned potential, ±0.02 eV)

## CS(=O)(=O)C=CCC#N

| bond | radicals formed | bond dissociation enthalpy (eV) |
| --- | --- | --- |
| C-S | methyl radical ([CH3]) + N#CCC=C[S](=O)=O | 3.156 |
| C-S | C[S](=O)=O + [CH]=CCC#N | 3.528 |
| C-C | [CH]=CS(C)(=O)=O + [CH2]C#N | 4.061 |
| C-C | [CH2]C=CS(C)(=O)=O + [C]#N | 4.541 |
| C-H | [CH2]S(=O)(=O)C=CCC#N + hydrogen atom ([H]) | 4.529 |
| C-H | CS(=O)(=O)[C]=CCC#N + hydrogen atom ([H]) | 4.897 |
| C-H | CS(=O)(=O)C=[C]CC#N + hydrogen atom ([H]) | 4.750 |
| C-H | CS(=O)(=O)C=C[CH]C#N + hydrogen atom ([H]) | 3.592 |

## CS(=O)(=O)C=CCl

| bond | radicals formed | bond dissociation enthalpy (eV) |
| --- | --- | --- |
| C-S | methyl radical ([CH3]) + O=[S](=O)C=CCl | 3.152 |
| C-S | C[S](=O)=O + [CH]=CCl | 3.483 |
| C-Cl | [CH]=CS(C)(=O)=O + chlorine atom ([Cl]) | 4.069 |
| C-H | [CH2]S(=O)(=O)C=CCl + hydrogen atom ([H]) | 4.519 |
| C-H | CS(=O)(=O)[C]=CCl + hydrogen atom ([H]) | 4.931 |
| C-H | CS(=O)(=O)C=[C]Cl + hydrogen atom ([H]) | 4.747 |